# Bond strengths, computed (isolated molecules, 298.15 K, ±0.02 eV)

## FC1CCOCC1

bond: radicals formed; bond dissociation enthalpy (eV)
C-F: [F] + [CH]1CCOCC1; 4.987
C-H: F[C]1CCOCC1 + [H]; 4.268
C-H: FC1[CH]COCC1 + [H]; 4.400
C-H: FC1C[CH]OCC1 + [H]; 4.169

## C#CC(=O)C(=CC=C)C(C)(C)C

C-C: [C]#C + C=CC=C([C]=O)C(C)(C)C; 4.769
C-C: C#C[C]=O + C=CC=[C]C(C)(C)C; 3.847
C-C: [CH]=C(C(=O)C#C)C(C)(C)C + [CH]=C; 4.836
C-C: C#CC(=O)[C]=CC=C + C[C](C)C; 4.035
C-C: C#CC(=O)C(=CC=C)[C](C)C + [CH3]; 2.991
C-H: [C]#CC(=O)C(=CC=C)C(C)(C)C + [H]; 5.720
C-H: C#CC(=O)C(=[C]C=C)C(C)(C)C + [H]; 4.161
C-H: C#CC(=O)C(=C[C]=C)C(C)(C)C + [H]; 4.155
C-H: [CH]=CC=C(C(=O)C#C)C(C)(C)C + [H]; 4.850
C-H: C#CC(=O)C(=CC=C)C([CH2])(C)C + [H]; 4.425

## ON=CC(CF)C(Nc1ncon1)c1ncns1

N-O: [OH] + [N]=CC(CF)C(Nc1ncon1)c1ncns1; 2.690
C-C: [CH]=NO + FC[CH]C(Nc1ncon1)c1ncns1; 4.227
C-C: ON=C[CH]C(Nc1ncon1)c1ncns1 + [CH2]F; 3.371
C-F: [CH2]C(C=NO)C(Nc1ncon1)c1ncns1 + [F]; 4.881
C-C: ON=C[CH]CF + [CH](Nc1ncon1)c1ncns1; 2.379
C-N: ON=CC([CH]c1ncns1)CF + [NH]c1ncon1; 3.056
C-N: [NH]C(c1ncns1)C(C=NO)CF + [c]1ncon1; 4.920
C-C: ON=CC([CH]Nc1ncon1)CF + [c]1ncns1; 4.269
O-H: [O]N=CC(CF)C(Nc1ncon1)c1ncns1 + [H]; 3.723
C-H: ON=[C]C(CF)C(Nc1ncon1)c1ncns1 + [H]; 4.553
C-H: ON=C[C](CF)C(Nc1ncon1)c1ncns1 + [H]; 3.716
C-H: ON=CC([CH]F)C(Nc1ncon1)c1ncns1 + [H]; 4.362
C-H: ON=CC(CF)[C](Nc1ncon1)c1ncns1 + [H]; 3.658
N-H: ON=CC(CF)C([N]c1ncon1)c1ncns1 + [H]; 4.230
C-H: ON=CC(CF)C(Nc1n[c]on1)c1ncns1 + [H]; 5.147
C-H: ON=CC(CF)C(Nc1ncon1)c1n[c]ns1 + [H]; 4.925